# Bonds broken and formed (computed, isolated molecules, 298.15 K, bond dissociation enthalpies in kcal/mol, machine-learned potential, ±0.5 kcal/mol)

CC(=O)NCC(=N)O + water, O → CC(=O)NCC(O)=NO + hydrogen, [H][H]: ΔH 48.9 kcal/mol
  broken: N-H in CC(=O)NCC(=N)O 99.8, O-H in water, O 118.6
  formed: N-O in CC(=O)NCC(O)=NO 65.4, H-H in hydrogen, [H][H] 104.1